Computed vibrations (isolated molecules, harmonic)

N#CCCCOC(F)(F)F, C5H6F3NO

Harmonic vibrations (cm^-1): 19, 36, 95, 142, 167, 218, 293, 368, 427, 440, 446, 565, 610, 627, 692, 781, 870, 881, 941, 1005, 1083, 1098, 1128, 1199, 1224, 1256, 1273, 1315, 1326, 1369, 1402, 1449, 1483, 1487, 1531, 2298, 3065, 3067, 3078, 3115, 3126, 3130
Zero-point energy: 299.8 kJ/mol
Entropy at 298.15 K (vibrations below 60 cm^-1 counted as 60): 412.9 J/(mol K)
Rotational constants (GHz): 2.492, 0.689, 0.636

N#CCCC[SiH3], C4H9NSi

Harmonic vibrations (cm^-1): 62, 89, 146, 179, 204, 324, 371, 523, 562, 605, 743, 770, 856, 878, 948, 965, 970, 988, 1029, 1078, 1168, 1205, 1274, 1316, 1370, 1385, 1463, 1480, 1499, 2243, 2250, 2260, 2297, 3026, 3044, 3060, 3072, 3094, 3112
Zero-point energy: 310.5 kJ/mol
Entropy at 298.15 K (vibrations below 60 cm^-1 counted as 60): 370.3 J/(mol K)
Rotational constants (GHz): 6.824, 1.181, 1.065

N#CCCCc1ccccc1, C10H11N

Harmonic vibrations (cm^-1): 36, 49, 99, 126, 216, 261, 355, 374, 387, 412, 496, 542, 596, 628, 713, 754, 763, 816, 860, 864, 911, 935, 991, 1007, 1015, 1022, 1027, 1051, 1086, 1108, 1171, 1184, 1201, 1210, 1236, 1299, 1330, 1352, 1366, 1386, 1387, 1478, 1488, 1491, 1500, 1534, 1632, 1654, 2294, 3046, 3050, 3065, 3092, 3102, 3116, 3164, 3173, 3187, 3196, 3208
Zero-point energy: 485.0 kJ/mol
Entropy at 298.15 K (vibrations below 60 cm^-1 counted as 60): 414.1 J/(mol K)
Rotational constants (GHz): 2.102, 0.724, 0.611

N#CCCOc1ccccc1, C9H9NO

Harmonic vibrations (cm^-1): 38, 80, 88, 139, 206, 240, 300, 371, 414, 419, 514, 558, 593, 623, 702, 764, 810, 827, 834, 901, 963, 979, 999, 1015, 1045, 1089, 1098, 1101, 1109, 1172, 1196, 1238, 1280, 1312, 1322, 1333, 1360, 1434, 1486, 1493, 1527, 1539, 1639, 1653, 2302, 3026, 3074, 3079, 3131, 3187, 3193, 3206, 3213, 3220
Zero-point energy: 421.3 kJ/mol
Entropy at 298.15 K (vibrations below 60 cm^-1 counted as 60): 412.8 J/(mol K)
Rotational constants (GHz): 4.084, 0.453, 0.410